# Reaction energies (computed, isolated molecules, 298.15 K, machine-learned potential, ±0.8 kcal/mol)

{"reaction": "CCc1ccc2cccc(C#N)c2c1 + O (water) = CCc1ccc2cccc(C(N)=O)c2c1", "reaction_enthalpy_kcal_per_mol": -14.8, "gibbs_energy_of_reaction_kcal_per_mol": -3.5, "log10_k": 2.5}